Torsional profiles of C=C(c1ccc(F)cc1)[C@@H]1CO1, calculated (isolated molecules, the rest relaxed at each angle, atoms numbered as in the SMILES, hydrogens last, ±0.1 kcal/mol)

C1-C2-C3-C4 angle (degrees): relative energy (kcal/mol)
- 0: 1.0
- 15: 0.3
- 30: 0.0
- 45: 0.3
- 60: 1.1
- 75: 1.9
- 90: 2.3
- 105: 2.0
- 120: 1.4
- 135: 1.0
- 150: 1.2
- 165: 1.3
- 180: 1.0
- 195: 0.4
- 210: 0.0
- 225: 0.3
- 240: 1.1
- 255: 2.0
- 270: 2.3
- 285: 2.0
- 300: 1.4
- 315: 1.0
- 330: 1.2
- 345: 1.3